Bond lengths and angles of N[C@H]1N[C@@H]1/N=N/[C@H]1OCCC[C@H]1C(=O)O, calculated (isolated molecules, atoms numbered as in the SMILES, hydrogens last):

{"bond": "N1-C2", "length_angstrom": 1.421}
{"bond": "C2-N3", "length_angstrom": 1.468}
{"bond": "N3-C4", "length_angstrom": 1.471}
{"bond": "C4-N5", "length_angstrom": 1.431}
{"bond": "N5=N6", "length_angstrom": 1.243}
{"bond": "N6-C7", "length_angstrom": 1.473}
{"bond": "C7-O8", "length_angstrom": 1.398}
{"bond": "O8-C9", "length_angstrom": 1.431}
{"bond": "C9-C10", "length_angstrom": 1.515}
{"bond": "C10-C11", "length_angstrom": 1.523}
{"bond": "C11-C12", "length_angstrom": 1.522}
{"bond": "C12-C13", "length_angstrom": 1.508}
{"bond": "C13=O14", "length_angstrom": 1.202}
{"bond": "C13-O15", "length_angstrom": 1.350}
{"bond": "C4-C2", "length_angstrom": 1.473}
{"bond": "C12-C7", "length_angstrom": 1.538}

{"angle": "N1-C2-N3", "value_degrees": 120.0}
{"angle": "N1-C2-C4", "value_degrees": 120.5}
{"angle": "N3-C2-C4", "value_degrees": 60.0}
{"angle": "C2-N3-C4", "value_degrees": 60.2}
{"angle": "N3-C4-N5", "value_degrees": 115.0}
{"angle": "N3-C4-C2", "value_degrees": 59.8}
{"angle": "N5-C4-C2", "value_degrees": 115.1}
{"angle": "C4-N5-N6", "value_degrees": 112.9}
{"angle": "N5-N6-C7", "value_degrees": 111.6}
{"angle": "N6-C7-O8", "value_degrees": 109.1}
{"angle": "N6-C7-C12", "value_degrees": 108.9}
{"angle": "O8-C7-C12", "value_degrees": 111.6}
{"angle": "C7-O8-C9", "value_degrees": 114.6}
{"angle": "O8-C9-C10", "value_degrees": 111.3}